## Calculated geometry (isolated molecules, Å, at the energy minimum)

43
C16H22N2O2S
H -0.131 3.511 -3.772
C -0.459 -0.762 -1.295
H 1.580 3.233 -3.414
H -0.482 -4.417 1.216
H -1.981 2.128 -2.200
C 0.336 3.441 -1.677
H -2.845 -1.363 -1.720
H 1.865 -0.458 1.471
H 2.034 1.479 -0.871
H -0.551 -2.287 -0.183
H -0.431 -3.979 2.936
H -1.350 0.048 0.915
H -0.534 4.031 -1.384
O 0.930 5.194 -3.163
H 1.594 -3.455 0.972
H 1.163 3.737 -1.031
H 3.185 -1.559 1.138
N -0.084 -2.392 1.551
C -1.468 0.098 -1.755
C 1.928 -1.198 -0.571
H 2.850 -0.785 -0.981
H 1.788 -2.176 -1.036
C -1.397 0.734 3.027
S -0.253 -1.295 4.085
C -0.982 0.248 4.232
C 0.691 3.793 -3.108
C -0.740 -3.645 1.939
H 1.734 -2.731 2.576
C 2.126 -1.379 0.945
C 0.055 1.972 -1.525
H -3.485 0.169 -1.974
C 0.811 -0.279 -0.995
H -1.876 1.692 2.907
H 1.160 5.427 -4.063
C 1.380 -2.555 1.551
C -1.123 -0.156 1.951
N -2.700 -0.445 -2.108
C 1.049 1.094 -1.110
H -1.817 -3.498 1.936
C -1.198 1.459 -1.861
O -0.797 -2.080 -1.114
C -0.508 -1.303 2.360
H -1.066 0.711 5.201
SMILES: CN(CCCc1cc(CCO)cc(N)c1O)c1cccs1

20
C8H9FOS
C 1.035 -1.187 0.431
H 1.533 2.775 -1.014
H -2.126 -0.140 -0.164
C -1.286 -0.573 0.364
C -0.369 -1.584 2.314
H 0.567 -0.876 -2.309
H -0.819 0.202 -2.072
H -0.255 3.369 -2.734
H 1.707 -2.090 2.277
O 1.071 0.965 -1.720
H 0.463 1.841 0.055
H 2.004 -1.233 -0.048
S -0.796 2.947 -1.587
C -0.046 -0.641 -0.264
C 0.692 2.092 -0.983
C 0.883 -1.662 1.726
H -2.417 -1.002 2.162
F -0.522 -2.045 3.566
C -1.461 -1.048 1.661
C 0.142 -0.113 -1.660
SMILES: Fc1ccc(COCS)cc1

41
C12H23N3O2S
C -2.176 -0.185 -2.079
H -0.304 -3.868 1.475
H -0.144 0.007 -3.551
N -0.877 0.316 -1.663
H -1.502 -2.572 1.349
H -0.772 -2.272 -1.045
C -0.954 0.982 -0.393
C -0.105 0.791 -2.795
H -2.695 -0.595 -1.217
S -1.302 3.365 -1.094
C 1.926 -2.313 1.104
C 1.226 0.476 0.246
H 0.964 3.749 -0.288
C 0.321 1.694 0.089
H -0.485 1.714 -3.246
H 0.356 -0.369 2.023
C -0.465 -2.796 1.598
N 0.849 2.111 2.413
H 0.482 -3.504 -0.841
H 1.112 2.599 4.192
H 0.963 2.747 -1.756
C 0.027 2.282 1.458
H -2.028 -0.979 -2.812
O -1.964 1.999 -0.337
C 0.233 -0.511 0.947
C 0.260 -2.439 -0.747
H -1.590 0.355 1.418
H 0.941 0.921 -2.533
N -1.159 -0.061 0.600
H 2.126 -1.982 2.125
H 0.903 -1.898 -1.441
O 0.424 2.807 3.555
H -2.798 0.596 -2.530
C 0.484 -2.006 0.698
H -0.302 -2.549 2.649
H 2.093 0.666 0.872
H 1.553 0.094 -0.719
H -0.851 2.909 1.586
H 2.641 -1.823 0.442
H 2.109 -3.387 1.056
C 0.477 2.927 -0.806
SMILES: CN(C)[C@@]12N[C@@H](C(C)(C)C)C[C@@]1(/C=N/O)CSO2

41
C12H23N3O2S
H -2.045 -3.435 1.125
H -2.340 -1.720 1.408
C 0.368 -2.138 1.377
C 2.982 0.267 0.518
H -0.131 3.192 0.939
O 1.683 1.768 -1.465
S 1.354 3.366 -0.990
C -1.173 0.414 0.215
C 0.958 0.922 -0.564
C -0.145 -3.236 -0.789
N 0.735 -0.408 -1.110
C -0.978 1.606 -1.938
H -0.331 1.372 -2.773
C -2.006 -2.446 0.666
H 2.027 1.148 2.662
H 3.665 1.090 0.281
H 0.857 -3.031 -1.164
H 1.953 2.608 1.670
H -0.827 -3.299 -1.640
H -1.271 -0.969 -1.432
C -0.585 -2.146 0.187
H 0.703 -0.356 -2.119
H -0.136 -4.208 -0.294
H 0.340 -3.114 1.866
H -3.776 2.567 -1.632
C 1.504 1.622 1.832
C -0.609 -0.811 -0.574
H -1.019 3.652 -0.529
C -0.446 1.547 -0.513
H 0.469 1.742 2.143
H 0.095 -1.385 2.116
N -2.148 1.966 -2.297
H 3.014 -0.461 -0.288
H -2.252 0.476 0.135
C -0.244 3.011 -0.123
H 1.387 -1.939 1.054
O -2.956 2.319 -1.200
H -0.891 0.372 1.265
H -2.713 -2.433 -0.166
N 1.612 0.720 0.701
H 3.319 -0.213 1.437
SMILES: CN(C)[C@@]12N[C@@H](C(C)(C)C)C[C@@]1(/C=N\O)CSO2

16
C8H6O2
C -0.729 0.366 -0.464
H 2.655 0.201 -0.576
C 1.429 -0.725 0.932
H 1.884 1.481 -2.420
O -2.616 -1.254 2.134
C 0.135 -0.935 1.380
C 0.822 1.374 -2.137
C 1.647 0.032 -0.219
H -1.554 0.797 -1.016
C -2.332 -0.609 1.152
H 2.265 -1.147 1.469
H -3.116 -0.136 0.536
C 0.574 0.576 -0.917
H -0.067 -1.519 2.267
O -0.051 1.884 -2.800
C -0.946 -0.387 0.680
SMILES: O=Cc1cccc(C=O)c1

35
C14H16N4O
C -1.965 1.090 1.711
H 1.919 0.770 2.057
H -4.249 -0.434 -1.814
H -1.193 -0.171 3.265
H -2.488 2.629 0.316
H 3.348 -0.634 0.572
H -2.422 0.338 1.069
H 3.582 -2.430 -1.007
C -0.477 2.097 -0.090
H -1.380 -1.709 0.940
C 2.290 -0.838 0.676
H -0.218 1.257 2.975
C 1.712 -1.882 -0.043
H 1.009 -3.955 -1.661
C -1.601 2.316 0.868
H 2.431 2.609 -0.929
C -0.410 1.250 -1.233
N 0.408 -2.182 0.069
N 0.684 2.712 0.109
C 0.141 -0.345 1.619
C -1.408 0.400 -1.846
N -2.619 0.387 -1.434
H -2.728 1.397 2.428
C 0.883 1.392 -1.697
O -3.374 -0.518 -2.198
H -1.113 -0.237 -2.677
C 2.531 -2.690 -0.959
H 2.706 -4.248 -2.362
C 1.496 -0.064 1.511
C -0.790 0.471 2.478
H -1.306 3.137 1.523
C 2.055 -3.689 -1.706
N 1.489 2.269 -0.877
C -0.333 -1.435 0.880
H 1.389 0.939 -2.531
SMILES: C=Cc1ccc(CCCc2n[nH]cc2/C=N/O)cn1